Computed conformers (isolated molecules, atoms numbered as in the SMILES, hydrogens last, ±0.4 kJ/mol)

C#CC[C@@H](CC=O)C(C)=O:

conformer: shape, ΔE (kJ/mol)
1: C2-C3-C4-C5 63°; C3-C4-C5-C6 -176°; C4-C5-C6-O7 -3°; C3-C4-C8-C9 101°, 0.0
2: C2-C3-C4-C5 176°; C3-C4-C5-C6 -177°; C4-C5-C6-O7 -1°; C3-C4-C8-C9 106°, 1.2
3: C2-C3-C4-C5 -66°; C3-C4-C5-C6 -72°; C4-C5-C6-O7 -3°; C3-C4-C8-C9 44°, 3.4
4: C2-C3-C4-C5 -59°; C3-C4-C5-C6 -172°; C4-C5-C6-O7 4°; C3-C4-C8-C9 82°, 6.1
5: C2-C3-C4-C5 59°; C3-C4-C5-C6 67°; C4-C5-C6-O7 5°; C3-C4-C8-C9 14°, 6.6

C#CC[C@@H](CC=O)C(F)(F)F:

1: C2-C3-C4-C5 -53°; C3-C4-C5-C6 -70°; C4-C5-C6-O7 -5°; C3-C4-C8-F9 -70°, 0.0
2: C2-C3-C4-C5 63°; C3-C4-C5-C6 -150°; C4-C5-C6-O7 13°; C3-C4-C8-F9 -177°, 2.6
3: C2-C3-C4-C5 53°; C3-C4-C5-C6 -95°; C4-C5-C6-O7 -20°; C3-C4-C8-F9 176°, 3.6
4: C2-C3-C4-C5 64°; C3-C4-C5-C6 -166°; C4-C5-C6-O7 -144°; C3-C4-C8-F9 59°, 6.2
5: C2-C3-C4-C5 165°; C3-C4-C5-C6 -74°; C4-C5-C6-O7 -3°; C3-C4-C8-F9 -62°, 6.6

C#CC[C@@H](CC=O)CC(C)=O:

1: C2-C3-C4-C5 180°; C3-C4-C5-C6 -168°; C4-C5-C6-O7 2°; C3-C4-C8-C9 -59°; C4-C8-C9-C10 169°, 0.0
2: C2-C3-C4-C5 57°; C3-C4-C5-C6 64°; C4-C5-C6-O7 2°; C3-C4-C8-C9 171°; C4-C8-C9-C10 173°, 0.3
3: C2-C3-C4-C5 171°; C3-C4-C5-C6 64°; C4-C5-C6-O7 2°; C3-C4-C8-C9 169°; C4-C8-C9-C10 176°, 0.7
4: C2-C3-C4-C5 63°; C3-C4-C5-C6 -168°; C4-C5-C6-O7 1°; C3-C4-C8-C9 -64°; C4-C8-C9-C10 180°, 1.0
5: C2-C3-C4-C5 177°; C3-C4-C5-C6 -69°; C4-C5-C6-O7 -2°; C3-C4-C8-C9 168°; C4-C8-C9-C10 -179°, 1.9

C#CC[C@@H](CC=O)CCC(C)=O:

1: C2-C3-C4-C5 174°; C3-C4-C5-C6 -155°; C4-C5-C6-O7 8°; C3-C4-C8-C9 168°; C4-C8-C9-C10 82°, 0.0
2: C2-C3-C4-C5 -58°; C3-C4-C5-C6 -150°; C4-C5-C6-O7 -119°; C3-C4-C8-C9 -174°; C4-C8-C9-C10 -62°, 3.3
3: C2-C3-C4-C5 53°; C3-C4-C5-C6 51°; C4-C5-C6-O7 4°; C3-C4-C8-C9 -65°; C4-C8-C9-C10 -82°, 4.2
4: C2-C3-C4-C5 169°; C3-C4-C5-C6 53°; C4-C5-C6-O7 -3°; C3-C4-C8-C9 -63°; C4-C8-C9-C10 -82°, 5.3
5: C2-C3-C4-C5 -47°; C3-C4-C5-C6 -67°; C4-C5-C6-O7 -3°; C3-C4-C8-C9 -56°; C4-C8-C9-C10 -76°, 7.0